**Vibrations (computed, isolated molecules, harmonic)**

**COCCn1nnc(C#N)c1[C@H](C#N)Sc1ncn[nH]1, C10H10N8OS**

Frequencies (harmonic, cm-1): 30, 40, 46, 65, 81, 87, 97, 100, 109, 131, 138, 160, 211, 240, 246, 280, 298, 314, 333, 363, 378, 434, 458, 510, 513, 531, 573, 605, 676, 695, 700, 716, 733, 780, 821, 834, 852, 908, 976, 982, 988, 1026, 1044, 1072, 1094, 1142, 1157, 1172, 1190, 1197, 1205, 1234, 1244, 1285, 1294, 1302, 1306, 1327, 1337, 1363, 1372, 1407, 1440, 1470, 1486, 1489, 1501, 1510, 1518, 1526, 1559, 1600, 2294, 2297, 3022, 3025, 3078, 3085, 3085, 3094, 3144, 3151, 3278, 3424
Zero-point energy: 5.882 eV
Entropy at 298.15 K (vibrations below 60 cm^-1 counted as 60): 592.7 J/(mol K)
Rotational constants (GHz): 0.369, 0.328, 0.281

**c1cnc2c(c1)C[C@H](Oc1cnsc1)CCCC2, C14H16N2OS**

Frequencies (harmonic, cm-1): 33, 50, 54, 95, 102, 148, 186, 198, 245, 273, 300, 313, 365, 404, 419, 451, 452, 496, 501, 534, 540, 593, 603, 640, 661, 720, 734, 750, 772, 792, 804, 816, 839, 865, 881, 888, 898, 910, 933, 965, 996, 1003, 1006, 1028, 1052, 1070, 1079, 1112, 1116, 1145, 1177, 1184, 1197, 1201, 1240, 1247, 1264, 1267, 1281, 1296, 1322, 1338, 1359, 1375, 1385, 1390, 1393, 1407, 1418, 1424, 1472, 1481, 1493, 1494, 1497, 1506, 1511, 1586, 1622, 1638, 3009, 3013, 3029, 3042, 3051, 3065, 3072, 3078, 3099, 3107, 3116, 3172, 3185, 3209, 3209, 3256
Zero-point energy: 7.626 eV
Entropy at 298.15 K (vibrations below 60 cm^-1 counted as 60): 513.1 J/(mol K)
Rotational constants (GHz): 0.781, 0.213, 0.181

**CN[C@H](Nc1nc(P(C)C)n[nH]1)[C@H](C)[C@H]1CCCOC1, C13H26N5OP**

Frequencies (harmonic, cm-1): 22, 24, 39, 52, 65, 81, 120, 124, 140, 166, 170, 181, 191, 196, 209, 224, 249, 260, 286, 297, 312, 340, 352, 358, 372, 388, 422, 442, 451, 471, 491, 528, 554, 660, 688, 699, 715, 728, 736, 761, 803, 830, 833, 843, 858, 879, 890, 891, 902, 927, 928, 970, 972, 992, 994, 1031, 1041, 1059, 1066, 1089, 1097, 1111, 1117, 1136, 1146, 1158, 1169, 1197, 1216, 1233, 1239, 1265, 1284, 1304, 1313, 1318, 1328, 1334, 1337, 1345, 1363, 1385, 1389, 1396, 1399, 1404, 1421, 1424, 1436, 1456, 1462, 1463, 1470, 1475, 1479, 1487, 1494, 1498, 1499, 1503, 1506, 1518, 1520, 1544, 1583, 1636, 2996, 2998, 2999, 3011, 3014, 3029, 3032, 3032, 3038, 3044, 3047, 3080, 3089, 3094, 3111, 3114, 3114, 3120, 3123, 3127, 3136, 3139, 3150, 3511, 3526, 3678
Zero-point energy: 10.946 eV
Entropy at 298.15 K (vibrations below 60 cm^-1 counted as 60): 636.1 J/(mol K)
Rotational constants (GHz): 0.564, 0.161, 0.141

**CN[C@H](Nc1nc(P(C)C)n[nH]1)[C@H](C)[C@@H]1CCCOC1, C13H26N5OP**

Frequencies (harmonic, cm-1): 18, 22, 39, 50, 61, 75, 93, 114, 123, 154, 161, 181, 194, 198, 213, 218, 244, 250, 258, 285, 291, 300, 319, 347, 379, 390, 410, 419, 441, 454, 463, 491, 529, 559, 641, 666, 688, 711, 735, 758, 799, 817, 829, 830, 871, 880, 891, 904, 928, 935, 948, 966, 970, 994, 1008, 1020, 1030, 1042, 1065, 1092, 1113, 1117, 1125, 1143, 1164, 1170, 1182, 1202, 1205, 1228, 1250, 1266, 1298, 1307, 1313, 1316, 1325, 1332, 1336, 1342, 1360, 1370, 1382, 1389, 1406, 1409, 1414, 1426, 1442, 1456, 1461, 1463, 1467, 1474, 1479, 1485, 1495, 1498, 1501, 1504, 1514, 1516, 1519, 1541, 1550, 1631, 2976, 2987, 3005, 3022, 3029, 3029, 3031, 3036, 3038, 3038, 3047, 3073, 3076, 3076, 3088, 3109, 3112, 3119, 3125, 3127, 3132, 3139, 3143, 3515, 3603, 3679
Zero-point energy: 10.911 eV
Entropy at 298.15 K (vibrations below 60 cm^-1 counted as 60): 648.5 J/(mol K)
Rotational constants (GHz): 0.392, 0.201, 0.166

**C=C(C)[C@H](O)/C=C\N, C6H11NO**

Frequencies (harmonic, cm-1): 56, 70, 168, 198, 254, 257, 318, 350, 375, 424, 476, 565, 572, 685, 725, 744, 781, 835, 920, 923, 965, 996, 1038, 1043, 1071, 1118, 1205, 1254, 1321, 1330, 1337, 1402, 1413, 1453, 1462, 1484, 1500, 1649, 1698, 1727, 3016, 3042, 3109, 3132, 3139, 3174, 3201, 3227, 3561, 3678, 3831
Zero-point energy: 4.480 eV
Entropy at 298.15 K (vibrations below 60 cm^-1 counted as 60): 391.1 J/(mol K)
Rotational constants (GHz): 3.378, 1.383, 1.315

**BrCNc1cccc(-c2ccccc2)c1, C13H12BrN**

Frequencies (harmonic, cm-1): 32, 39, 62, 86, 113, 190, 218, 281, 312, 315, 378, 413, 459, 466, 493, 524, 567, 594, 621, 622, 635, 707, 711, 724, 770, 802, 861, 866, 879, 898, 938, 962, 986, 991, 1006, 1013, 1018, 1047, 1075, 1102, 1113, 1159, 1173, 1187, 1202, 1234, 1238, 1287, 1299, 1318, 1344, 1352, 1365, 1461, 1486, 1501, 1514, 1533, 1563, 1623, 1644, 1651, 1660, 3134, 3173, 3176, 3180, 3189, 3191, 3198, 3205, 3206, 3208, 3214, 3612
Zero-point energy: 5.912 eV
Entropy at 298.15 K (vibrations below 60 cm^-1 counted as 60): 481.6 J/(mol K)
Rotational constants (GHz): 0.673, 0.260, 0.197